**Calculated reaction energies (isolated molecules, 298.15 K, machine-learned potential, ±2 kJ/mol)**

reaction: ΔH (kJ/mol)
C#Cc1ccc[nH]1 + ClCl (chlorine) = C#Cc1[nH]ccc1Cl + Cl (hydrogen chloride): -112
C#Cc1ccc[nH]1 + ClCl (chlorine) = C#Cc1cc(Cl)c[nH]1 + Cl (hydrogen chloride): -112
C#Cc1ccc[nH]1 + O[N+](=O)[O-] (nitric acid) = C#Cc1[nH]ccc1[N+](=O)[O-] + O (water): -117
C#Cc1ccc[nH]1 + O[N+](=O)[O-] (nitric acid) = C#Cc1ccc([N+](=O)[O-])[nH]1 + O (water): -125
C#Cc1ccc[nH]1 + C (methane) = C#C (acetylene) + Cc1ccc[nH]1: 36
C#Cc1ccc[nH]1 + [H][H] (hydrogen) = C=Cc1ccc[nH]1: -175
C=C(C)c1ccc[nH]1 + C (methane) = C=Cc1ccc[nH]1 + CC (ethane): 24
C=C(C)c1ccc[nH]1 + C (methane) = C=CC (propene) + Cc1ccc[nH]1: 37
C=C(C)c1ccc[nH]1 + Cl (hydrogen chloride) = CC(C)(Cl)c1ccc[nH]1: -54
C=C(C)c1ccc[nH]1 + Br (hydrogen bromide) = CC(C)(Br)c1ccc[nH]1: -66
C=C(C)c1ccc[nH]1 + ClCl (chlorine) = C=C(CCl)c1ccc[nH]1 + Cl (hydrogen chloride): -113
C=C(C)c1ccc[nH]1 + ClCl (chlorine) = C=C(C)c1ccc(Cl)[nH]1 + Cl (hydrogen chloride): -114
C=C(C)c1ccc[nH]1 + O (water) = CC(CO)c1ccc[nH]1: -22
C=C(C)c1ccc[nH]1 + O[N+](=O)[O-] (nitric acid) = C=C(C)c1[nH]ccc1[N+](=O)[O-] + O (water): -117
C=CCc1ccc[nH]1 + Br (hydrogen bromide) = BrCCCc1ccc[nH]1: -78
C=CCc1ccc[nH]1 + C=CC=C (1,3-butadiene) = C1=CCC(Cc2ccc[nH]2)CC1: -166
C=CCc1ccc[nH]1 + Br (hydrogen bromide) = CC(Br)Cc1ccc[nH]1: -85
C=CCc1ccc[nH]1 + C (methane) = C=C (ethylene) + CCc1ccc[nH]1: 25
C=CCc1ccc[nH]1 + ClCl (chlorine) = C=CC(Cl)c1ccc[nH]1 + Cl (hydrogen chloride): -122
C=CCc1ccc[nH]1 + ClCl (chlorine) = C=CCc1[nH]ccc1Cl + Cl (hydrogen chloride): -118
C=CCc1ccc[nH]1 + O (water) = OCCCc1ccc[nH]1: -42
C=CCc1ccc[nH]1 + [H][H] (hydrogen) = CCCc1ccc[nH]1: -124
C=Cc1ccc(O)[nH]1 + O[N+](=O)[O-] (nitric acid) = C=Cc1[nH]c(O)cc1[N+](=O)[O-] + O (water): -128
C=Cc1ccc(O)[nH]1 + Br (hydrogen bromide) = CC(Br)c1ccc(O)[nH]1: -66
C=Cc1ccc(O)[nH]1 + BrBr (bromine) = Oc1ccc(C(Br)CBr)[nH]1: -105
C=Cc1ccc(O)[nH]1 + Br (hydrogen bromide) = Oc1ccc(CCBr)[nH]1: -56
C=Cc1ccc(O)[nH]1 + Cl (hydrogen chloride) = Oc1ccc(CCCl)[nH]1: -47
C=Cc1ccc(O)[nH]1 + ClCl (chlorine) = C=Cc1cc(Cl)c(O)[nH]1 + Cl (hydrogen chloride): -117
C=Cc1ccc(O)[nH]1 + C (methane) = C=C (ethylene) + Cc1ccc(O)[nH]1: 38
C=Cc1ccc(O)[nH]1 + [H][H] (hydrogen) = CCc1ccc(O)[nH]1: -107